Geometry (calculated, isolated molecules, Å, at the energy minimum)

19
C4H9N3O3
H 0.924 1.597 1.018
H 1.530 0.881 -2.435
C -0.459 -0.325 -0.090
C -2.055 -1.631 1.132
C 2.274 1.337 -0.503
H -1.016 -2.210 -0.593
H 0.948 -1.132 -1.316
H -2.308 -2.675 1.285
H -3.013 -0.046 0.676
H 0.365 1.754 -1.420
O -3.221 -0.986 0.692
C 1.120 0.971 -1.434
N 0.473 -0.278 -1.081
N -0.965 -1.573 0.184
N 1.893 1.672 0.750
O -0.828 0.673 0.525
O 3.430 1.320 -0.885
H 2.607 1.853 1.431
H -1.699 -1.199 2.065
SMILES: NC(=O)CNC(=O)NCO

25
C11H11BrO2
H 2.494 -0.553 0.984
C 1.429 -2.507 -0.877
C 2.830 -0.719 -1.111
C -1.580 2.578 0.305
C -1.014 1.538 -0.426
H 3.888 -0.554 -0.956
C 0.800 -1.399 -0.057
H -0.229 -0.557 -1.764
O 1.020 -3.606 -1.087
H -1.489 3.596 -0.049
Br 2.407 0.379 -2.689
H 1.595 0.653 0.058
H -1.153 -1.746 -0.855
H -2.702 3.115 2.055
C -1.815 -0.041 1.195
H -1.918 -1.062 1.540
O 2.623 -2.071 -1.408
H 0.523 -1.815 0.910
C -2.261 2.309 1.486
C -0.474 -0.898 -0.758
H -2.915 0.778 2.842
C -1.124 0.219 0.010
C 1.928 -0.381 0.068
C -2.379 0.995 1.929
H -0.482 1.749 -1.345
SMILES: O=C1O[C@@H](Br)C[C@H]1Cc1ccccc1

21
C9H6N4OS
C -1.868 1.410 1.488
C 2.818 -1.969 -3.458
N -1.799 1.513 0.168
H 0.638 -0.786 2.002
H -1.086 0.524 3.299
O -3.674 2.998 1.233
N 3.776 -2.737 -3.938
C -0.069 -0.125 1.523
C 1.731 -1.317 -1.274
C -1.006 0.587 2.223
N 3.554 -2.870 -1.472
H -3.605 1.565 2.699
C -0.051 0.030 0.126
S 4.454 -3.493 -2.666
N -0.895 0.829 -0.529
C 2.684 -2.040 -2.041
C 0.902 -0.684 -0.664
H -3.315 2.791 0.360
H -2.465 2.895 2.884
C -2.939 2.237 2.149
H 2.216 -1.359 -4.113
SMILES: OCc1ccc(C#Cc2cnsn2)nn1

30
C13H15NS
H 0.646 -4.477 1.235
C 1.945 -0.894 0.561
C -2.458 1.112 -2.230
H 2.696 -1.657 0.709
H -1.819 -2.624 0.796
S -2.620 1.754 -0.547
C 0.815 3.793 0.083
H -1.256 4.209 -0.384
C -0.920 2.121 -0.206
C 1.746 2.812 0.312
C 0.747 -3.419 1.469
C 1.372 1.450 0.305
H -1.791 0.253 -2.253
H 1.794 -3.215 1.663
H -1.394 -2.515 -0.924
C -0.343 -0.285 0.106
H -2.087 1.887 -2.895
H -1.385 -0.525 -0.030
H 1.101 4.835 0.094
N 0.262 -2.636 0.343
C -1.112 -2.962 0.027
H -1.197 -4.043 -0.064
H -3.453 0.806 -2.546
C 2.315 0.419 0.547
H 3.350 0.690 0.711
C 0.024 1.083 0.061
C -0.523 3.440 -0.184
C 0.588 -1.273 0.351
H 0.179 -3.208 2.384
H 2.780 3.068 0.505
SMILES: CSc1cccc2ccc(N(C)C)cc12

19
C7H8N2O2
H -3.638 -0.046 -0.649
H -2.806 1.272 0.343
O 4.056 0.580 1.054
C -0.065 1.424 0.895
H -0.803 2.135 1.221
H 1.055 -1.189 -0.572
C -2.729 0.360 -0.231
C -1.448 -1.522 -1.222
H -0.786 -1.394 -2.081
N 0.878 -0.341 -0.063
C -0.318 0.287 0.131
O 3.403 -1.131 -0.129
C 1.314 1.478 1.163
N 3.198 -0.086 0.493
H -1.051 -2.337 -0.614
C 1.859 0.370 0.554
C -1.555 -0.254 -0.425
H -2.424 -1.823 -1.591
H 1.860 2.215 1.723
SMILES: C=C(C)c1ccc([N+](=O)[O-])[nH]1